Proton affinities (computed, isolated molecules, 298.15 K, from a machine-learned potential, ±2 kJ/mol)

CC(=O)Nc1cccc2ccc(S)cc12:

ion formed	atom	proton affinity (kJ/mol)
CC(=[OH+])Nc1cccc2ccc(S)cc12	O	912.4
CC(=O)Nc1cccc2ccc([SH2+])cc12	S	814.0

COc1ccc(NC(C)=O)o1:

ion formed	atom	proton affinity (kJ/mol)
COc1ccc(NC(C)=[OH+])o1	O	902.0

CC(=O)Nc1cnccc1Cc1ccccc1:

ion formed	atom	proton affinity (kJ/mol)
CC(=O)Nc1c[nH+]ccc1Cc1ccccc1	N	977.6
CC(=[OH+])Nc1cnccc1Cc1ccccc1	O	906.5

C=C(C)NC(C(C)=O)C(=O)O:

ion formed	atom	proton affinity (kJ/mol)
C=C(C)[NH2+]C(C(C)=O)C(=O)O	N	906.4
C=C(C)NC(C(C)=O)C(O)=[OH+]	O	846.7

CC(CO)(OC(F)(F)F)n1nnnc1C#CC1CCCC1:

ion formed	atom	proton affinity (kJ/mol)
CC(CO)(OC(F)(F)F)n1nn[nH+]c1C#CC1CCCC1	N	911.0
CC(CO)(OC(F)(F)F)n1n[nH+]nc1C#CC1CCCC1	N	891.5
CC(CO)(OC(F)(F)F)n1[nH+]nnc1C#CC1CCCC1	N	855.8

COC(=O)CS(=O)(=O)NCC(C)=O:

ion formed	atom	proton affinity (kJ/mol)
COC(=[OH+])CS(=O)(=O)NCC(C)=O	O	879.5
COC(=O)CS(=O)(=O)NCC(C)=[OH+]	O	877.6
COC(=O)CS(=O)(=[OH+])NCC(C)=O	O	853.3

COC(=O)C(N)C(=O)OCCN:

ion formed	atom	proton affinity (kJ/mol)
COC(=O)C(N)C(=O)OCC[NH3+]	N	975.7
COC(=O)C([NH3+])C(=O)OCCN	N	957.1

CC1CCCCC(Cl)N1:

ion formed	atom	proton affinity (kJ/mol)
CC1CCCCC(Cl)[NH2+]1	N	914.1

COC(=O)c1cccc(C(=O)OCS(C)(=O)=O)c1:

ion formed	atom	proton affinity (kJ/mol)
COC(=O)c1cccc(C(=[OH+])OCS(C)(=O)=O)c1	O	846.5
COC(=O)c1cccc(C(=O)OCS(C)(=O)=[OH+])c1	O	838.5
COC(=[OH+])c1cccc(C(=O)OCS(C)(=O)=O)c1	O	833.7
COC(=O)c1cccc(C(=O)[OH+]CS(C)(=O)=O)c1	O	760.5
C[OH+]C(=O)c1cccc(C(=O)OCS(C)(=O)=O)c1	O	758.8

O=C(CF)CC(F)(F)F:

ion formed	atom	proton affinity (kJ/mol)
[OH+]=C(CF)CC(F)(F)F	O	758.2